Enthalpies of isomers, calculated (gas phase, 298.15 K):

C6H7NO3S (±0.02 eV)

isomer	ΔH relative to the lowest isomer listed (eV)
C=Cc1cc(S(C)(=O)=O)on1	2.658
C=Cc1cc(S(C)(=O)=O)no1	2.559
CSc1cc(OC(C)=O)no1	1.508
CSc1cc(OC(C)=O)on1	1.408
C=C(c1ccco1)S(N)(=O)=O	1.351
COC(=O)c1scnc1OC	0.448
NS(=O)(=O)c1ccc(O)cc1	0.137
NS(=O)(=O)c1ccccc1O	0.000

C7H11Cl (±0.008 eV)

isomer	ΔH relative to the lowest isomer listed (eV)
C=C[C@H]1CCC[C@@H]1Cl	0.018
C=C[C@H]1CCC[C@H]1Cl	0.000

C12H20S (±0.02 eV)

isomer	ΔH relative to the lowest isomer listed (eV)
C(=C\[C@H]1CCCCS1)/C1CCCC1	1.033
C1C[C@H]2CC[C@@H]3CCC[C@H]3S[C@@H]2C1	0.505
C1C[C@H]2CCC[C@]23CCSC[C@H]3C1	0.212
C1CC[C@]23CCS[C@H]2CCC[C@@H]3C1	0.027
C1CC[C@H]2S[C@@H]3CCCC[C@H]3[C@@H]2C1	0.000

C5H9FO (±0.014 eV)

isomer	ΔH relative to the lowest isomer listed (eV)
COCC/C=C\F	1.039
CO/C=C/CCF	0.903
CO/C=C(\C)CF	0.853
COC/C=C(/C)F	0.851
CO/C(C)=C/CF	0.753
OCC/C=C/CF	0.634
CC[C@H](O)/C=C/F	0.514
C=C(C)C[C@H](O)F	0.000

C15H23BO4Si (±0.013 eV)

isomer	ΔH relative to the lowest isomer listed (eV)
CO[C@H]1C[C@@]1(C)C(=O)c1cc([Si](C)(C)C)ccc1B(O)O	0.014
CO[C@H]1C[C@]1(C)C(=O)c1cc([Si](C)(C)C)ccc1B(O)O	0.000

C8H10O2 (±0.009 eV)

isomer	ΔH relative to the lowest isomer listed (eV)
CC/C(O)=C\c1ccco1	0.206
CC/C(O)=C/c1ccco1	0.000

C11H11FO2 (±0.01 eV)

isomer	ΔH relative to the lowest isomer listed (eV)
O=C(O)C[C@H]1C[C@H]1c1ccc(F)cc1	0.000
O=C(O)C[C@H]1C[C@@H]1c1ccc(F)cc1	0.000

C5H10N2 (±0.007 eV)

isomer	ΔH relative to the lowest isomer listed (eV)
N/C=C/C=C\CN	0.052
N/C=C\C=C/CN	0.034
N/C=C\C=C\CN	0.015
N/C=C/C=C/CN	0.000